## Enthalpies of homolysis, calculated (gas phase, 298.15 K, some bonds left out, ±1.9 kJ/mol)

### CCC(=O)S(C)=O

bond: radicals formed, enthalpy of homolysis (kJ/mol)
- C-S: CC[C]=O + C[S]=O, 189
- C-S: CCC(=O)[S]=O + [CH3], 220
- C-C: [CH3] + [CH2]C(=O)S(C)=O, 352
- C-H: C[CH]C(=O)S(C)=O + [H], 376
- C-H: [CH2]S(=O)C(=O)CC + [H], 419
- C-H: [CH2]CC(=O)S(C)=O + [H], 426

### C=C(C)C(C#N)CCO

- C-C: C=C(C)[CH]C#N + [CH2]CO, 298
- C-H: C=C(C)[C](C#N)CCO + [H], 336
- C-H: [CH2]C(=C)C(C#N)CCO + [H], 370
- C-C: [CH2]C(C#N)C(=C)C + [CH2]O, 372
- C-C: C=[C]C + N#C[CH]CCO, 378
- C-O: [CH2]CC(C#N)C(=C)C + [OH], 397
- C-H: C=C(C)C(C#N)C[CH]O + [H], 398
- C-C: C=[C]C(C#N)CCO + [CH3], 422
- C-H: C=C(C)C(C#N)[CH]CO + [H], 425
- O-H: C=C(C)C(C#N)CC[O] + [H], 442
- C-C: C=C(C)[CH]CCO + [C]#N, 445
- C-H: [CH]=C(C)C(C#N)CCO + [H], 471